# Vibrations (calculated, isolated molecules, harmonic)

## C#C[C@@H]1COC(=O)[C@@H]1C(C)C, C9H12O2

Vibrational wavenumbers, cm⁻¹: 72, 81, 118, 153, 184, 229, 239, 261, 297, 327, 351, 425, 450, 522, 567, 628, 659, 663, 729, 779, 803, 872, 898, 936, 960, 984, 998, 1028, 1087, 1115, 1146, 1168, 1196, 1214, 1228, 1255, 1280, 1303, 1351, 1369, 1392, 1405, 1406, 1424, 1494, 1504, 1512, 1524, 1527, 1849, 2176, 3003, 3026, 3030, 3053, 3057, 3095, 3099, 3105, 3120, 3151, 3153, 3462
Zero-point energy: 120.8 kcal/mol
Entropy at 298.15 K (vibrations below 60 cm^-1 counted as 60): 427.9 J/(mol K)
Rotational constants (GHz): 1.336, 1.109, 0.764

## C#C[C@@H]1COC(=O)[C@H]1C(C)C, C9H12O2

Vibrational wavenumbers, cm⁻¹: 43, 82, 118, 154, 185, 208, 238, 260, 271, 306, 396, 443, 468, 492, 562, 594, 643, 654, 660, 711, 844, 896, 909, 936, 981, 1009, 1030, 1063, 1081, 1092, 1126, 1179, 1194, 1225, 1231, 1263, 1296, 1330, 1361, 1371, 1384, 1411, 1415, 1430, 1492, 1504, 1516, 1517, 1530, 1849, 2179, 3026, 3033, 3035, 3050, 3061, 3071, 3106, 3112, 3115, 3120, 3148, 3463
Zero-point energy: 120.8 kcal/mol
Entropy at 298.15 K (vibrations below 60 cm^-1 counted as 60): 431.3 J/(mol K)
Rotational constants (GHz): 1.323, 1.098, 0.689

## NC(=O)[C@@H]1CSC[C@@H]1CNc1ccccn1, C11H15N3OS

Vibrational wavenumbers, cm⁻¹: 27, 44, 62, 80, 133, 152, 163, 177, 211, 247, 286, 318, 371, 414, 421, 442, 470, 487, 532, 556, 605, 614, 633, 646, 673, 709, 746, 755, 779, 785, 825, 830, 860, 869, 924, 950, 976, 979, 997, 999, 1028, 1049, 1062, 1102, 1119, 1129, 1141, 1153, 1166, 1185, 1236, 1246, 1267, 1292, 1299, 1316, 1333, 1355, 1367, 1376, 1410, 1417, 1453, 1471, 1488, 1498, 1523, 1558, 1621, 1631, 1656, 1736, 3025, 3057, 3069, 3083, 3084, 3121, 3126, 3143, 3168, 3180, 3196, 3219, 3519, 3634, 3691
Zero-point energy: 161.2 kcal/mol
Entropy at 298.15 K (vibrations below 60 cm^-1 counted as 60): 506.6 J/(mol K)
Rotational constants (GHz): 0.854, 0.312, 0.276

## NC(=O)[C@@H]1CSC[C@H]1CNc1ccccn1, C11H15N3OS

Vibrational wavenumbers, cm⁻¹: 16, 33, 46, 75, 91, 105, 157, 179, 211, 240, 279, 320, 362, 406, 413, 428, 472, 523, 528, 542, 607, 614, 633, 650, 696, 745, 761, 779, 782, 789, 813, 836, 860, 909, 931, 951, 967, 979, 1001, 1007, 1041, 1066, 1067, 1108, 1120, 1143, 1158, 1168, 1172, 1206, 1235, 1251, 1270, 1280, 1298, 1319, 1330, 1358, 1376, 1382, 1405, 1421, 1451, 1486, 1495, 1504, 1529, 1561, 1626, 1659, 1665, 1754, 3037, 3052, 3058, 3063, 3083, 3111, 3114, 3144, 3168, 3183, 3201, 3224, 3392, 3661, 3662
Zero-point energy: 161.2 kcal/mol
Entropy at 298.15 K (vibrations below 60 cm^-1 counted as 60): 514.3 J/(mol K)
Rotational constants (GHz): 0.771, 0.311, 0.256